## Computed deprotonation enthalpies of C=CN1C(CC)SC(N)(B(O)O)C1C (gas phase, 298.15 K, from a machine-learned potential, ±0.6 kcal/mol)

ion formed	atom	deprotonation enthalpy (kcal/mol)
C=CN1C(CC)SC(N)(B([O-])O)C1C	O	348.3